Proton affinities of CS(=O)(=O)c1cccs1 (2-methylsulfonylthiophene), computed (gas phase, 298.15 K, machine-learned potential, ±0.02 eV)

ion formed: atom; proton affinity (eV)
- CS(=O)(=[OH+])c1cccs1: O; 8.490